**Computed acidities of C#Cc1ccc2nc(C)[nH]c2c1 (isolated molecules, 298.15 K, ±0.02 eV)**

ion formed	atom	deprotonation enthalpy (eV)
C#Cc1ccc2nc(C)[n-]c2c1	N	14.606
[C-]#Cc1ccc2nc(C)[nH]c2c1	C	16.135